Calculated conformers (isolated molecules, atoms numbered as in the SMILES, hydrogens last, machine-learned potential, ±0.4 kJ/mol)

CCc1cc(S[C@@]2(OCO)SCC[C@H]2C)ccc1/C=N\OC:

conformer,shape,relative energy (kJ/mol)
1,C1-C2-C3-C4 3°; C4-C5-S6-C7 73°; C5-S6-C7-O8 41°; S6-C7-O8-C9 70°; C7-O8-C9-O10 95°,0.0
2,C1-C2-C3-C4 23°; C4-C5-S6-C7 132°; C5-S6-C7-O8 67°; S6-C7-O8-C9 71°; C7-O8-C9-O10 96°,3.7
3,C1-C2-C3-C4 104°; C4-C5-S6-C7 119°; C5-S6-C7-O8 59°; S6-C7-O8-C9 66°; C7-O8-C9-O10 -154°,8.1
4,C1-C2-C3-C4 -4°; C4-C5-S6-C7 153°; C5-S6-C7-O8 64°; S6-C7-O8-C9 53°; C7-O8-C9-O10 154°,9.9

COc1cnc(CO)cn1:

conformer,shape,relative energy (kJ/mol)
1,C1-O2-C3-C4 180°; N5-C6-C7-O8 -1°; C6-C7-O8-H17 1°; hydrogen bond O8-H···N5 2.00 Å,0.0
2,C1-O2-C3-C4 180°; N5-C6-C7-O8 180°; C6-C7-O8-H17 179°,4.4
3,C1-O2-C3-C4 0°; N5-C6-C7-O8 -1°; C6-C7-O8-H17 1°; hydrogen bond O8-H···N5 2.01 Å,15.4
4,C1-O2-C3-C4 0°; N5-C6-C7-O8 -178°; C6-C7-O8-H17 -177°,22.1